Bond dissociation enthalpy by substituent (computed, isolated molecules, 298.15 K, machine-learned potential, ±0.02 eV)

substituent,molecule,product,bond dissociation enthalpy (eV)
acetamido,CC(=O)NCCCF,CC(=O)N[CH]CCF + [H],4.013
acetyl,CC(=O)CCCF,CC(=O)[CH]CCF + [H],4.024
cyano,N#CCCCF,N#C[CH]CCF + [H],4.065
hydroxy,OCCCF,O[CH]CCF + [H],4.080
peroxycarboxy,O=C(CCCF)OO,O=C([CH]CCF)OO + [H],4.118
carboxy,O=C(O)CCCF,O=C(O)[CH]CCF + [H],4.122
carbamoyl,NC(=O)CCCF,NC(=O)[CH]CCF + [H],4.128
methoxy,COCCCF,CO[CH]CCF + [H],4.140
nitro,O=[N+]([O-])CCCF,O=[N+]([O-])[CH]CCF + [H],4.211
cyclopropyl,FCCCC1CC1,FCC[CH]C1CC1 + [H],4.217
acetoxy,CC(=O)OCCCF,CC(=O)O[CH]CCF + [H],4.278
hydroxymethyl,OCCCCF,OC[CH]CCF + [H],4.284
aminomethyl,NCCCCF,NC[CH]CCF + [H],4.299
bromo,FCCCBr,FCC[CH]Br + [H],4.305
benzyl,FCCCCc1ccccc1,FCC[CH]Cc1ccccc1 + [H],4.314
tert-butyl,CC(C)(C)CCCF,CC(C)(C)[CH]CCF + [H],4.316
methylsulfonyl,CS(=O)(=O)CCCF,CS(=O)(=O)[CH]CCF + [H],4.359
cyanomethyl,N#CCCCCF,N#CC[CH]CCF + [H],4.360
H,CCCF,[CH2]CCF + [H],4.412
trifluoromethyl,FCCCC(F)(F)F,FCC[CH]C(F)(F)F + [H],4.444

substituent,molecule,product,bond dissociation enthalpy (eV)
phenyl,c1ccc(CCOc2ccccc2)cc1,[CH](COc1ccccc1)c1ccccc1 + [H],3.884
4-fluorophenyl,Fc1ccc(CCOc2ccccc2)cc1,Fc1ccc([CH]COc2ccccc2)cc1 + [H],3.893
cyano,N#CCCOc1ccccc1,N#C[CH]COc1ccccc1 + [H],4.097
methoxy,COCCOc1ccccc1,CO[CH]COc1ccccc1 + [H],4.114
hydroxy,OCCOc1ccccc1,O[CH]COc1ccccc1 + [H],4.151
chloro,ClCCOc1ccccc1,Cl[CH]COc1ccccc1 + [H],4.289
methyl,CCCOc1ccccc1,C[CH]COc1ccccc1 + [H],4.340
chloromethyl,ClCCCOc1ccccc1,ClC[CH]COc1ccccc1 + [H],4.344
propargyl,C#CCCCOc1ccccc1,C#CC[CH]COc1ccccc1 + [H],4.423
H,CCOc1ccccc1,[CH2]COc1ccccc1 + [H],4.459

substituent,molecule,product,bond dissociation enthalpy (eV)
benzyl,FC(F)(F)COCCc1ccccc1,FC(F)(F)[CH]OCCc1ccccc1 + [H],4.140
cyclopropyl,FC(F)(F)COCC1CC1,FC(F)(F)[CH]OCC1CC1 + [H],4.148
ethyl,CCCOCC(F)(F)F,CCCO[CH]C(F)(F)F + [H],4.150
isopropyl,CC(C)COCC(F)(F)F,CC(C)CO[CH]C(F)(F)F + [H],4.152
H,COCC(F)(F)F,CO[CH]C(F)(F)F + [H],4.157
aminomethyl,NCCOCC(F)(F)F,NCCO[CH]C(F)(F)F + [H],4.160
vinyl,C=CCOCC(F)(F)F,C=CCO[CH]C(F)(F)F + [H],4.162
phenyl,FC(F)(F)COCc1ccccc1,FC(F)(F)[CH]OCc1ccccc1 + [H],4.165
hydroxymethyl,OCCOCC(F)(F)F,OCCO[CH]C(F)(F)F + [H],4.172
2-oxopropyl,CC(=O)CCOCC(F)(F)F,CC(=O)CCO[CH]C(F)(F)F + [H],4.190
acetyl,CC(=O)COCC(F)(F)F,CC(=O)CO[CH]C(F)(F)F + [H],4.193
ethynyl,C#CCOCC(F)(F)F,C#CCO[CH]C(F)(F)F + [H],4.205
hydroxy,OCOCC(F)(F)F,OCO[CH]C(F)(F)F + [H],4.209
formyl,O=CCOCC(F)(F)F,O=CCO[CH]C(F)(F)F + [H],4.222
acetoxy,CC(=O)OCOCC(F)(F)F,CC(=O)OCO[CH]C(F)(F)F + [H],4.243
trifluoromethyl,FC(F)(F)COCC(F)(F)F,FC(F)(F)[CH]OCC(F)(F)F + [H],4.250
methylsulfonyl,CS(=O)(=O)COCC(F)(F)F,CS(=O)(=O)CO[CH]C(F)(F)F + [H],4.260
bromo,FC(F)(F)COCBr,FC(F)(F)[CH]OCBr + [H],4.269
fluoro,FCOCC(F)(F)F,FCO[CH]C(F)(F)F + [H],4.275
nitro,O=[N+]([O-])COCC(F)(F)F,O=[N+]([O-])CO[CH]C(F)(F)F + [H],4.338